Calculated positions (Å) and forces (kcal/mol/Å, ±0.2), distorted molecules. Atoms in the order of the SMILES, hydrogens last

O/C(=C\Cl)COc1ccccc1:

Energy above the relaxed shape: 92.1 kcal/mol

atom x y z Fx Fy Fz
O1 3.503 -1.151 0.426 -62.6 70.9 -8.3
C2 2.161 -0.317 0.704 166.3 20.6 -4.3
C3 2.224 1.007 0.867 113.9 -70.6 -50.1
Cl4 3.709 1.798 0.323 -25.3 3.2 11.8
C5 1.161 -1.150 1.166 -51.8 -98.5 52.4
O6 -0.069 -0.523 1.513 42.3 -20.1 4.8
C7 -0.760 -0.260 0.430 -141.4 94.2 38.0
C8 -2.158 0.357 0.780 87.3 -49.8 -135.0
C9 -2.994 0.707 -0.241 58.2 -3.2 -73.9
C10 -2.665 0.717 -1.733 181.2 -90.9 192.7
C11 -1.339 0.116 -1.936 -68.0 49.3 52.6
C12 -0.380 -0.152 -0.838 -86.1 1.3 -65.0
H13 4.134 -0.486 -0.008 -35.2 -27.3 23.2
H14 1.375 1.469 0.998 -90.5 73.9 20.3
H15 1.415 -1.731 2.088 8.9 17.7 -13.9
H16 1.027 -1.957 0.440 -11.0 1.0 -3.9
H17 -2.415 0.582 1.707 -22.1 8.9 97.3
H18 -3.914 1.048 0.011 -61.6 26.9 17.9
H19 -3.363 0.860 -2.370 -97.5 23.5 -102.9
H20 -1.091 -0.102 -2.928 20.6 -4.3 -27.9
H21 0.484 -0.547 -1.153 74.6 -26.5 -25.6

NC(=O)[C@@H]1CCC[C@@H]1P(=O)(O)O:

Energy above the relaxed shape: 11.9 kcal/mol

atom x y z Fx Fy Fz
N1 -1.362 -2.259 -1.090 -0.3 0.3 0.6
C2 -1.501 -1.245 -0.215 -0.5 -1.1 -0.5
O3 -2.211 -1.357 0.782 0.0 0.3 0.2
C4 -0.839 0.069 -0.575 4.5 -3.2 0.8
C5 0.199 0.045 -1.698 51.3 -51.2 15.1
C6 0.841 1.420 -1.576 3.1 -4.1 0.9
C7 1.059 1.559 -0.069 -0.4 1.0 0.1
C8 -0.133 0.821 0.599 -0.5 -0.2 0.0
P9 0.467 -0.298 1.883 0.1 -0.5 0.1
O10 1.155 -1.456 1.305 0.1 -0.2 0.4
O11 -0.738 -0.557 2.855 -0.3 0.0 -0.5
O12 1.391 0.603 2.810 -0.3 0.5 0.2
H13 -0.632 -2.239 -1.775 0.7 0.4 0.1
H14 -1.722 -3.153 -0.804 -0.2 0.1 0.0
H15 -1.672 0.701 -0.900 0.5 0.0 -1.0
H16 1.095 -0.879 -1.448 -60.9 62.2 -16.4
H17 -0.245 -0.138 -2.677 2.9 -3.2 0.3
H18 0.146 2.182 -1.935 -0.8 -0.8 -0.1
H19 1.764 1.515 -2.143 0.0 0.3 -0.1
H20 1.996 1.071 0.197 0.4 -0.3 -0.2
H21 1.125 2.592 0.264 -0.1 -0.1 0.0
H22 -0.821 1.527 1.061 0.1 0.1 0.0
H23 -1.490 -0.902 2.329 0.2 0.1 0.3
H24 2.273 0.224 2.862 0.4 -0.2 -0.1

O=C(/C=C\[C@@H](O)B(O)O)C(F)F:

Energy above the relaxed shape: 96.3 kcal/mol

atom x y z Fx Fy Fz
O1 -0.458 1.271 1.104 -25.6 -11.3 7.2
C2 -1.358 0.407 1.065 222.1 -47.4 -167.1
C3 -1.162 -0.835 0.052 60.1 100.9 53.5
C4 0.137 -1.044 -0.459 -230.9 -121.7 -21.8
C5 1.364 -0.571 -0.281 126.0 -26.9 55.3
O6 2.363 -1.794 -0.341 -63.9 49.7 27.9
B7 1.669 0.629 -1.185 48.7 -97.7 2.9
O8 2.603 0.257 -2.035 49.1 109.3 -115.3
O9 1.148 1.766 -1.098 -63.1 102.9 25.0
C10 -2.424 0.530 1.822 -207.1 -71.8 141.3
F11 -3.536 0.510 1.110 -32.8 36.6 -58.2
F12 -2.743 -0.709 2.513 47.8 17.8 8.7
H13 -2.087 -1.296 -0.136 -9.5 -27.9 -16.0
H14 0.002 -2.014 -1.019 20.1 25.4 0.1
H15 1.393 -0.238 0.732 14.8 11.0 23.9
H16 2.903 -1.577 -1.069 25.7 8.4 -31.4
H17 2.732 1.209 -2.661 -2.6 -97.9 54.0
H18 0.547 1.745 -0.321 2.3 11.7 -9.5
H19 -2.556 1.267 2.556 18.7 29.0 19.7

OC/C=C/C=C/C=C/Oc1ccccc1:

Energy above the relaxed shape: 64.1 kcal/mol

atom x y z Fx Fy Fz
O1 -5.967 -0.362 -3.762 -14.7 9.4 -26.9
C2 -5.115 0.699 -3.485 1.5 41.4 50.0
C3 -3.678 0.314 -3.279 -25.0 -16.2 -52.7
C4 -3.016 0.558 -2.164 47.4 -10.1 -18.7
C5 -1.623 0.251 -2.002 32.0 -66.4 -66.4
C6 -0.821 0.387 -0.944 -28.3 19.4 0.4
C7 0.534 -0.011 -0.757 -135.7 -43.9 -203.5
C8 1.192 0.187 0.215 97.5 110.5 319.6
O9 2.499 -0.067 0.458 5.8 -9.3 -38.9
C10 2.954 -0.217 1.695 85.9 -25.9 87.3
C11 2.255 -0.717 2.860 -69.0 34.5 -161.0
C12 2.813 -0.782 4.040 32.3 -28.5 101.1
C13 4.165 -0.537 4.312 -40.8 10.4 -88.0
C14 4.913 -0.150 3.197 0.6 -6.2 10.9
C15 4.427 -0.046 1.916 -99.1 17.8 -33.5
H16 -5.861 -1.043 -3.134 6.1 -21.8 24.5
H17 -5.416 1.323 -2.553 2.5 -26.2 -25.1
H18 -5.268 1.409 -4.286 7.4 -0.2 -10.4
H19 -3.256 -0.222 -4.172 0.8 11.9 26.7
H20 -3.420 1.051 -1.371 -38.5 31.6 46.6
H21 -1.247 -0.371 -2.900 -4.9 25.6 31.4
H22 -1.287 0.934 -0.171 -4.2 12.6 29.8
H23 0.975 -0.522 -1.532 21.0 -28.1 -45.3
H24 0.727 0.820 1.178 22.8 -38.4 -57.2
H25 1.170 -0.934 2.616 29.8 0.9 22.5
H26 2.174 -1.201 4.803 2.1 3.6 10.1
H27 4.612 -0.684 5.212 21.7 -6.0 56.2
H28 5.929 0.055 3.362 30.5 5.7 0.9
H29 4.914 0.392 1.048 12.7 -8.1 9.3

CN(C)/C=C(\O)Cc1ccc([N+](=O)[O-])cc1:

Energy above the relaxed shape: 15.9 kcal/mol

atom x y z Fx Fy Fz
C1 -2.244 -2.576 -0.845 0.2 -0.1 -0.2
N2 -2.509 -1.378 -0.055 -0.4 -0.2 0.4
C3 -2.782 -1.733 1.333 -0.7 -0.2 -0.5
C4 -1.418 -0.459 -0.143 0.0 1.2 -0.5
C5 -1.651 0.742 -0.688 0.2 -1.3 0.1
O6 -2.886 1.073 -1.137 -0.2 0.4 -0.1
C7 -0.657 1.842 -0.887 -0.9 -1.0 -5.5
C8 0.724 1.494 -0.414 -14.0 21.1 50.1
C9 1.027 1.810 0.982 169.9 -116.1 -160.9
C10 2.373 1.400 1.357 -51.9 23.8 11.7
C11 3.243 0.783 0.473 -9.4 3.2 -1.4
N12 4.580 0.403 0.944 0.2 0.7 2.1
O13 4.863 0.650 2.108 0.3 -0.3 -0.5
O14 5.330 -0.139 0.146 -1.0 0.3 -0.1
C15 2.897 0.513 -0.842 0.0 -0.3 -0.9
C16 1.629 0.875 -1.276 1.3 3.0 10.9
H17 -3.103 -3.243 -0.793 -0.1 0.0 0.0
H18 -2.078 -2.295 -1.883 0.0 -0.1 0.1
H19 -1.360 -3.117 -0.482 -0.1 0.0 -0.1
H20 -3.005 -0.833 1.901 0.0 0.2 0.2
H21 -1.929 -2.241 1.801 0.2 -0.2 0.2
H22 -3.645 -2.398 1.374 0.4 0.2 0.0
H23 -0.438 -0.748 0.223 0.2 0.1 0.0
H24 -3.424 0.284 -0.950 -0.3 -0.3 0.0
H25 -1.027 2.728 -0.367 0.0 -0.1 -0.3
H26 -0.643 2.090 -1.951 -1.0 0.2 -0.5
H27 0.414 2.233 1.576 -96.9 67.0 94.1
H28 2.688 1.594 2.369 5.2 -1.8 0.8
H29 3.608 0.035 -1.495 0.1 -0.1 0.0
H30 1.337 0.670 -2.297 -1.3 0.7 0.6

C=C(C)C1=C[C@@H]1C(F)(F)F:

Energy above the relaxed shape: 33.2 kcal/mol

atom x y z Fx Fy Fz
C1 0.917 1.750 -0.350 -1.1 -0.3 -0.8
C2 0.771 0.783 0.566 0.0 1.6 0.2
C3 1.658 0.623 1.764 -0.1 -1.0 0.0
C4 -0.292 -0.177 0.411 -0.4 -0.8 0.5
C5 -0.962 -1.223 0.794 3.9 -1.4 -2.0
C6 -1.459 -0.546 -0.447 -1.2 19.4 -16.0
C7 -1.231 -1.165 -1.793 6.6 7.9 -36.8
F8 -0.127 -1.914 -1.833 -18.5 26.5 -14.2
F9 -2.258 -1.946 -2.160 21.0 28.2 -8.6
F10 -1.071 0.058 -3.031 -10.1 -78.1 78.7
H11 1.704 2.486 -0.263 0.1 -0.4 0.3
H12 0.254 1.808 -1.202 -0.1 -0.4 -0.5
H13 1.074 0.675 2.683 0.0 0.0 0.4
H14 2.420 1.398 1.790 -0.2 -0.1 -0.2
H15 2.150 -0.350 1.745 0.1 0.3 0.2
H16 -1.143 -2.029 1.476 -0.7 -1.1 -0.6
H17 -2.368 0.049 -0.434 0.8 -0.4 -0.6

O=[N+]([O-])c1ccc(C2=C[C@@H](CCl)C2)cc1:

Energy above the relaxed shape: 12.2 kcal/mol

atom x y z Fx Fy Fz
O1 5.133 0.621 -1.506 0.1 0.0 -0.3
N2 4.618 0.930 -0.442 -0.4 -0.1 0.5
O3 5.200 1.482 0.481 0.1 0.2 0.0
C4 3.197 0.613 -0.255 0.5 0.1 -0.3
C5 2.588 0.952 0.946 -0.5 -0.2 0.2
C6 1.250 0.643 1.118 -0.1 -0.1 0.0
C7 0.527 0.003 0.103 0.0 0.3 0.3
C8 -0.878 -0.333 0.280 0.0 -0.1 -0.1
C9 -1.774 -0.184 1.276 -0.1 0.0 -0.3
C10 -2.891 -0.866 0.512 -3.3 0.1 5.3
C11 -4.075 0.011 0.194 -45.0 15.5 64.9
Cl12 -5.191 -0.819 -0.931 1.3 1.5 2.4
C13 -1.855 -1.038 -0.642 0.4 1.1 -0.3
C14 1.172 -0.317 -1.094 0.0 -0.2 0.1
C15 2.513 -0.014 -1.282 -0.3 -0.4 -0.5
H16 3.163 1.440 1.716 0.2 0.2 0.2
H17 0.757 0.896 2.046 0.3 -0.1 -0.3
H18 -1.729 0.248 2.267 -0.3 -0.1 -0.4
H19 -3.229 -1.810 0.942 0.3 0.3 -0.5
H20 -3.760 0.931 -0.294 -2.8 1.1 3.6
H21 -4.765 0.302 1.261 49.7 -19.1 -74.1
H22 -2.117 -0.505 -1.556 0.0 0.0 -0.4
H23 -1.610 -2.071 -0.883 -0.3 -0.3 -0.2
H24 0.617 -0.810 -1.881 0.1 0.0 -0.1
H25 3.028 -0.257 -2.198 0.0 0.1 0.2

C=C(C)/C=C/OCO:

Energy above the relaxed shape: 7.6 kcal/mol

atom x y z Fx Fy Fz
C1 0.952 0.003 -2.424 -9.8 -5.8 16.3
C2 0.154 0.484 -1.455 -0.7 5.1 -8.0
C3 -0.770 1.647 -1.742 28.7 11.0 47.2
C4 0.126 -0.147 -0.136 24.0 -21.8 20.8
C5 -0.645 0.312 0.878 31.5 -48.4 7.4
O6 -0.768 -0.223 2.151 14.6 -3.5 -19.7
C7 -0.097 -1.454 2.355 -17.2 -4.6 37.2
O8 1.297 -1.346 2.441 -14.6 -13.0 -21.3
H9 0.913 0.394 -3.418 4.0 4.3 -7.8
H10 1.550 -0.864 -2.206 6.7 -3.1 -4.2
H11 -0.647 2.009 -2.733 -1.2 4.1 -18.0
H12 -1.759 1.310 -1.539 -23.9 0.1 -2.5
H13 -0.559 2.502 -1.022 -5.5 -21.5 -19.2
H14 0.865 -1.017 0.055 -32.6 37.0 -9.8
H15 -1.283 1.116 0.819 -27.6 39.9 -9.4
H16 -0.315 -2.143 1.542 1.1 0.3 -0.4
H17 -0.568 -1.818 3.327 17.6 6.5 -28.0
H18 1.512 -0.830 3.197 4.6 13.4 19.5